# Bond dissociation enthalpy by substituent, calculated (isolated molecules, 298.15 K, ±0.5 kcal/mol)

substituent: molecule | product | bond dissociation enthalpy (kcal/mol)
dimethylamino: CN(C)c1cccc(C(=O)CO)c1 | CN(C)c1c[c]cc(C(=O)CO)c1 + [H] | 112.6
benzyl: O=C(CO)c1cccc(Cc2ccccc2)c1 | O=C(CO)c1c[c]cc(Cc2ccccc2)c1 + [H] | 112.7
tert-butyl: CC(C)(C)c1cccc(C(=O)CO)c1 | CC(C)(C)c1c[c]cc(C(=O)CO)c1 + [H] | 112.7
isopropyl: CC(C)c1cccc(C(=O)CO)c1 | CC(C)c1c[c]cc(C(=O)CO)c1 + [H] | 112.8
aminomethyl: NCc1cccc(C(=O)CO)c1 | NCc1c[c]cc(C(=O)CO)c1 + [H] | 112.8
ethyl: CCc1cccc(C(=O)CO)c1 | CCc1c[c]cc(C(=O)CO)c1 + [H] | 112.9
methyl: Cc1cccc(C(=O)CO)c1 | Cc1c[c]cc(C(=O)CO)c1 + [H] | 112.9
hydroxymethyl: O=C(CO)c1cccc(CO)c1 | O=C(CO)c1c[c]cc(CO)c1 + [H] | 112.9
phenyl: O=C(CO)c1cccc(-c2ccccc2)c1 | O=C(CO)c1c[c]cc(-c2ccccc2)c1 + [H] | 112.9
amino: Nc1cccc(C(=O)CO)c1 | Nc1c[c]cc(C(=O)CO)c1 + [H] | 112.9
H: O=C(CO)c1ccccc1 | O=C(CO)c1c[c]ccc1 + [H] | 113.0
cyclopropyl: O=C(CO)c1cccc(C2CC2)c1 | O=C(CO)c1c[c]cc(C2CC2)c1 + [H] | 113.0
acetamido: CC(=O)Nc1cccc(C(=O)CO)c1 | CC(=O)Nc1c[c]cc(C(=O)CO)c1 + [H] | 113.1
bromo: O=C(CO)c1cccc(Br)c1 | O=C(CO)c1c[c]cc(Br)c1 + [H] | 113.1
vinyl: C=Cc1cccc(C(=O)CO)c1 | C=Cc1c[c]cc(C(=O)CO)c1 + [H] | 113.1
methylthio: CSc1cccc(C(=O)CO)c1 | CSc1c[c]cc(C(=O)CO)c1 + [H] | 113.1
methoxy: COc1cccc(C(=O)CO)c1 | COc1c[c]cc(C(=O)CO)c1 + [H] | 113.1
chloro: O=C(CO)c1cccc(Cl)c1 | O=C(CO)c1c[c]cc(Cl)c1 + [H] | 113.2
ethynyl: C#Cc1cccc(C(=O)CO)c1 | C#Cc1c[c]cc(C(=O)CO)c1 + [H] | 113.2
hydroxy: O=C(CO)c1cccc(O)c1 | O=C(CO)c1c[c]cc(O)c1 + [H] | 113.2
mercapto: O=C(CO)c1cccc(S)c1 | O=C(CO)c1c[c]cc(S)c1 + [H] | 113.2
acetyl: CC(=O)c1cccc(C(=O)CO)c1 | CC(=O)c1c[c]cc(C(=O)CO)c1 + [H] | 113.2
acetoxy: CC(=O)Oc1cccc(C(=O)CO)c1 | CC(=O)Oc1c[c]cc(C(=O)CO)c1 + [H] | 113.2
methoxycarbonyl: COC(=O)c1cccc(C(=O)CO)c1 | COC(=O)c1c[c]cc(C(=O)CO)c1 + [H] | 113.2
carboxy: O=C(O)c1cccc(C(=O)CO)c1 | O=C(O)c1c[c]cc(C(=O)CO)c1 + [H] | 113.3
formyl: O=Cc1cccc(C(=O)CO)c1 | O=Cc1c[c]cc(C(=O)CO)c1 + [H] | 113.3
carbamoyl: NC(=O)c1cccc(C(=O)CO)c1 | NC(=O)c1c[c]cc(C(=O)CO)c1 + [H] | 113.4
fluoro: O=C(CO)c1cccc(F)c1 | O=C(CO)c1c[c]cc(F)c1 + [H] | 113.4
methylsulfonyl: CS(=O)(=O)c1cccc(C(=O)CO)c1 | CS(=O)(=O)c1c[c]cc(C(=O)CO)c1 + [H] | 113.5
trifluoromethyl: O=C(CO)c1cccc(C(F)(F)F)c1 | O=C(CO)c1c[c]cc(C(F)(F)F)c1 + [H] | 113.6
cyano: N#Cc1cccc(C(=O)CO)c1 | N#Cc1c[c]cc(C(=O)CO)c1 + [H] | 113.7
nitro: O=C(CO)c1cccc([N+](=O)[O-])c1 | O=C(CO)c1c[c]cc([N+](=O)[O-])c1 + [H] | 113.8

carbamoyl: C#Cc1cccc2cc(C(N)=O)[nH]c12 | C#Cc1cccc2[c]c(C(N)=O)[nH]c12 + [H] | 119.2
tert-butyl: C#Cc1cccc2cc(C(C)(C)C)[nH]c12 | C#Cc1cccc2[c]c(C(C)(C)C)[nH]c12 + [H] | 119.4
phenyl: C#Cc1cccc2cc(-c3ccccc3)[nH]c12 | C#Cc1cccc2[c]c(-c3ccccc3)[nH]c12 + [H] | 119.7
acetyl: C#Cc1cccc2cc(C(C)=O)[nH]c12 | C#Cc1cccc2[c]c(C(C)=O)[nH]c12 + [H] | 119.7
cyclopropyl: C#Cc1cccc2cc(C3CC3)[nH]c12 | C#Cc1cccc2[c]c(C3CC3)[nH]c12 + [H] | 119.8
isopropyl: C#Cc1cccc2cc(C(C)C)[nH]c12 | C#Cc1cccc2[c]c(C(C)C)[nH]c12 + [H] | 119.8
ethyl: C#Cc1cccc2cc(CC)[nH]c12 | C#Cc1cccc2[c]c(CC)[nH]c12 + [H] | 119.8
aminomethyl: C#Cc1cccc2cc(CN)[nH]c12 | C#Cc1cccc2[c]c(CN)[nH]c12 + [H] | 119.9
benzyl: C#Cc1cccc2cc(Cc3ccccc3)[nH]c12 | C#Cc1cccc2[c]c(Cc3ccccc3)[nH]c12 + [H] | 119.9
hydroxymethyl: C#Cc1cccc2cc(CO)[nH]c12 | C#Cc1cccc2[c]c(CO)[nH]c12 + [H] | 119.9
methyl: C#Cc1cccc2cc(C)[nH]c12 | C#Cc1cccc2[c]c(C)[nH]c12 + [H] | 119.9
H: C#Cc1cccc2cc[nH]c12 | C#Cc1cccc2[c]c[nH]c12 + [H] | 120.0
vinyl: C#Cc1cccc2cc(C=C)[nH]c12 | C#Cc1cccc2[c]c(C=C)[nH]c12 + [H] | 120.0
dimethylamino: C#Cc1cccc2cc(N(C)C)[nH]c12 | C#Cc1cccc2[c]c(N(C)C)[nH]c12 + [H] | 120.1
formyl: C#Cc1cccc2cc(C=O)[nH]c12 | C#Cc1cccc2[c]c(C=O)[nH]c12 + [H] | 120.2
methylthio: C#Cc1cccc2cc(SC)[nH]c12 | C#Cc1cccc2[c]c(SC)[nH]c12 + [H] | 120.3
amino: C#Cc1cccc2cc(N)[nH]c12 | C#Cc1cccc2[c]c(N)[nH]c12 + [H] | 120.4
mercapto: C#Cc1cccc2cc(S)[nH]c12 | C#Cc1cccc2[c]c(S)[nH]c12 + [H] | 120.5
acetamido: C#Cc1cccc2cc(NC(C)=O)[nH]c12 | C#Cc1cccc2[c]c(NC(C)=O)[nH]c12 + [H] | 120.5
methoxy: C#Cc1cccc2cc(OC)[nH]c12 | C#Cc1cccc2[c]c(OC)[nH]c12 + [H] | 120.6
ethynyl: C#Cc1cc2cccc(C#C)c2[nH]1 | C#Cc1[c]c2cccc(C#C)c2[nH]1 + [H] | 120.7
methoxycarbonyl: C#Cc1cccc2cc(C(=O)OC)[nH]c12 | C#Cc1cccc2[c]c(C(=O)OC)[nH]c12 + [H] | 120.7
hydroxy: C#Cc1cccc2cc(O)[nH]c12 | C#Cc1cccc2[c]c(O)[nH]c12 + [H] | 120.8
carboxy: C#Cc1cccc2cc(C(=O)O)[nH]c12 | C#Cc1cccc2[c]c(C(=O)O)[nH]c12 + [H] | 120.8
cyano: C#Cc1cccc2cc(C#N)[nH]c12 | C#Cc1cccc2[c]c(C#N)[nH]c12 + [H] | 121.0
trifluoromethyl: C#Cc1cccc2cc(C(F)(F)F)[nH]c12 | C#Cc1cccc2[c]c(C(F)(F)F)[nH]c12 + [H] | 121.0
bromo: C#Cc1cccc2cc(Br)[nH]c12 | C#Cc1cccc2[c]c(Br)[nH]c12 + [H] | 121.1
methylsulfonyl: C#Cc1cccc2cc(S(C)(=O)=O)[nH]c12 | C#Cc1cccc2[c]c(S(C)(=O)=O)[nH]c12 + [H] | 121.2
chloro: C#Cc1cccc2cc(Cl)[nH]c12 | C#Cc1cccc2[c]c(Cl)[nH]c12 + [H] | 121.3
acetoxy: C#Cc1cccc2cc(OC(C)=O)[nH]c12 | C#Cc1cccc2[c]c(OC(C)=O)[nH]c12 + [H] | 121.4
fluoro: C#Cc1cccc2cc(F)[nH]c12 | C#Cc1cccc2[c]c(F)[nH]c12 + [H] | 121.8
nitro: C#Cc1cccc2cc([N+](=O)[O-])[nH]c12 | C#Cc1cccc2[c]c([N+](=O)[O-])[nH]c12 + [H] | 122.0

H: CN(C)C(=O)CCC=O | CN(C)C(=O)C[CH]C=O + [H] | 91.6
4-cyanophenyl: CN(C)C(=O)CCC(=O)c1ccc(C#N)cc1 | CN(C)C(=O)C[CH]C(=O)c1ccc(C#N)cc1 + [H] | 92.6
acetyl: CC(=O)C(=O)CCC(=O)N(C)C | CC(=O)C(=O)[CH]CC(=O)N(C)C + [H] | 93.2
methyl: CC(=O)CCC(=O)N(C)C | CC(=O)[CH]CC(=O)N(C)C + [H] | 93.6
hydroxymethyl: CN(C)C(=O)CCC(=O)CO | CN(C)C(=O)C[CH]C(=O)CO + [H] | 93.8
cyanomethyl: CN(C)C(=O)CCC(=O)CC#N | CN(C)C(=O)C[CH]C(=O)CC#N + [H] | 94.9